Calculated positions (Å) and forces (eV/Å, ±0.009), a distorted molecule. Atoms in the order of the SMILES, hydrogens last

C#C[C@H](/C=C/CC(C)=O)OC=C:

Energy above the relaxed shape: 0.365 eV

{"atoms": ["C", "C", "C", "C", "C", "C", "C", "C", "O", "O", "C", "C", "H", "H", "H", "H", "H", "H", "H", "H", "H", "H", "H", "H"],
 "positions": [[-1.261, -2.586, -1.301], [-0.4, -2.081, -0.594], [0.585, -1.496, 0.243], [0.608, -0.009, 0.245], [-0.271, 0.732, -0.39], [-0.188, 2.272, -0.366], [-1.516, 2.875, -0.019], [-1.509, 4.337, 0.241], [-2.576, 2.272, 0.071], [1.925, -1.903, -0.118], [2.268, -3.192, 0.215], [1.548, -4.127, 0.758], [-2.009, -2.971, -1.937], [0.413, -1.877, 1.304], [1.405, 0.431, 0.844], [-1.03, 0.339, -0.999], [0.569, 2.618, 0.315], [0.108, 2.658, -1.346], [-2.546, 4.761, 0.34], [-0.938, 4.886, -0.581], [-0.987, 4.571, 1.142], [3.295, -3.354, -0.026], [1.979, -5.097, 0.907], [0.474, -4.057, 0.993]],
 "forces": [[1.431, 0.938, 1.151], [-2.292, -1.35, -2.002], [1.379, -0.407, 2.064], [0.41, -0.35, 0.509], [0.789, 2.582, -0.002], [-0.457, -1.789, -0.401], [-1.408, 0.249, 0.385], [-0.397, 1.902, -1.403], [1.055, -0.248, -0.272], [-0.281, -0.434, 0.239], [0.706, 1.841, -0.81], [-2.178, -1.367, 0.832], [-0.193, -0.171, -0.149], [0.152, 0.506, -1.016], [-0.177, -0.085, -0.123], [-0.886, -0.651, -0.522], [0.272, 0.132, 0.426], [-0.113, -0.063, -0.054], [1.039, -0.596, -0.279], [-0.796, -0.646, 0.955], [0.483, 0.011, 0.726], [0.492, -0.029, -0.19], [0.262, -0.117, 0.113], [0.704, 0.143, -0.178]]}